## Computed isomers (isolated molecules, 298.15 K)

### C10H16N2O2 (±0.03 eV)

isomer                                 ΔH relative to the lowest isomer listed (eV)
C=C[C@@]1(NO)C[C@@H]1C(=O)[C@H]1CCN1C  4.085
CCOc1cnnc([C@@H](C)COC)c1              1.809
CN(C)COCOCc1ccncc1                     1.402
NNc1cccc([C@@H](CO)CCO)c1              1.188
CC(=O)NN1CC[C@@H](C2CC2)CC1=O          0.718
CN(C)C[C@@](N)(O)Oc1ccccc1             0.433
CC(=O)N[C@@H]1CCN(C2CC2)C(=O)C1        0.003
C=C[C@@H](C[C@H](C=C)C(N)=O)NC(C)=O    0.000

### C4H5FN4O2 (±0.009 eV)

isomer                 ΔH relative to the lowest isomer listed (eV)
Nc1n[nH]c(F)c1O/C=N\O  0.032
Nc1n[nH]c(F)c1O/C=N/O  0.000